# Geometry, calculated (gas phase, Å, at the energy minimum)

## O=C(O)C[C@@H]1[C@H]2[C@H](c3cccs3)[C@@H]12, C10H10O2S

23
C10H10O2S
C 0.9817 1.4028 -3.4440
H 0.0461 -3.0215 2.3709
C -0.5669 -1.0736 1.6948
H 0.3487 2.3615 -1.6619
C 1.1459 0.4310 -1.1457
C -0.1610 -0.0606 -0.6205
C 1.1448 1.6840 -1.9747
C -0.6145 -2.1772 2.4998
H 0.7238 2.2840 -5.0691
C 0.3430 -0.8328 0.5583
O 0.7944 2.5436 -4.1419
H 1.8786 -0.3135 -1.4464
H 2.0807 2.2347 -1.8583
H -3.1142 -0.5846 4.0817
C -1.6150 -2.0891 3.5078
C 0.8315 0.5621 0.3074
O 1.0244 0.3221 -3.9670
H -1.1669 0.2405 -0.8552
S -1.7545 0.0832 2.1717
H 1.0305 -1.6556 0.3738
H -1.8072 -2.8581 4.2396
H 0.7355 1.4343 0.9303
C -2.3096 -0.9171 3.4486

Rotational constants (GHz): 2.530, 0.270, 0.258

## O=[N+]([O-])c1ccc([C@H]2[C@@H]3[C@@H](CF)[C@H]23)cc1, C11H10FNO2

25
C11H10FNO2
H 1.1845 -0.6486 -1.9406
C 4.0251 -0.9138 -1.2127
O -4.3105 2.9252 0.0143
H 2.2063 0.8045 0.3412
H -3.6433 -0.4226 1.8278
H -2.0727 2.6012 -0.7401
C -0.7284 0.9722 -0.2937
C 0.7142 -0.9970 0.3205
H 0.7185 -1.9151 0.9035
H 2.9458 -2.2558 0.1378
H 3.8160 -0.0057 -1.7797
N -4.2211 1.8742 0.6322
C -2.8193 -0.0498 1.2406
H 0.0805 1.3741 -0.8882
F 5.0979 -0.6503 -0.3716
C 2.8331 -1.3226 -0.4092
C 2.0038 -0.2429 0.2048
C -2.9524 1.1427 0.5491
C -1.9249 1.6685 -0.2195
H 4.3361 -1.7039 -1.8947
C -1.6143 -0.7327 1.1536
O -5.1118 1.3884 1.3138
C -0.5580 -0.2350 0.3902
C 1.4856 -0.9898 -0.9659
H -1.4906 -1.6655 1.6865

Rotational constants (GHz): 2.473, 0.206, 0.196

## O=[N+]([O-])c1ccc([C@H]2[C@@H]3[C@H]([SiH3])[C@H]23)cc1, C10H11NO2Si

25
C10H11NO2Si
H -1.6034 1.2540 -1.5026
C -0.8586 1.7061 -0.8724
C 0.0299 -0.4303 0.2253
C -0.0792 -1.2144 -0.9273
C -0.0522 -2.5982 -0.8517
H 0.1054 1.5353 1.1333
H -1.2497 5.1497 0.3014
C 0.1928 -2.4486 1.5570
H 0.1191 3.7250 1.6605
O 0.2261 -5.1561 1.5909
N 0.1156 -4.6562 0.4808
H 1.2170 1.2870 -1.8072
H 1.1388 5.1923 0.0610
C 0.0058 1.0539 0.1655
H 0.2967 -2.9513 2.5052
C 0.6141 1.7233 -1.0308
H 0.2494 -0.4659 2.3577
H -0.1850 -0.7404 -1.8932
C -0.1444 3.0248 -1.0190
C 0.1648 -1.0642 1.4609
H -0.2566 3.4478 -2.0161
O 0.0296 -5.2878 -0.5623
Si -0.0265 4.3234 0.3203
H -0.1337 -3.2168 -1.7312
C 0.0843 -3.1924 0.3938

Rotational constants (GHz): 2.545, 0.225, 0.210

## O[C@@H]1[C@H]2[C@H](c3ccco3)[C@@H]12, C8H8O2

18
C8H8O2
C -0.2885 0.1860 0.9888
H -1.5555 -1.1024 -0.1766
H 0.2534 -0.8181 -4.2307
H 1.5741 1.2791 0.7298
O -1.1617 0.0467 2.0223
H 0.0817 1.1084 -1.7355
O 0.7374 -1.0934 -3.4504
C 0.5036 -1.0875 -1.0503
C 0.7407 0.9971 1.3489
C -0.6297 -0.5375 -0.2458
C -0.6734 0.7853 3.0569
H 1.5430 -1.1834 -0.7942
C -0.2631 0.1088 -1.5423
H -1.2580 0.7747 3.9572
H -1.0251 -1.7550 -2.5306
C -0.1508 -1.1247 -2.3753
C 0.4861 1.3876 2.7033
H 1.0858 2.0281 3.3247

Rotational constants (GHz): 5.567, 0.668, 0.624